Enthalpies of isomers of C12H14ClF, computed (gas phase, 298.15 K, ±0.01 eV):

isomer	relative enthalpy (eV)
F[C@H]1CC[C@@H](c2ccc(Cl)cc2)CC1	0.000
F[C@H]1CC[C@H](c2ccc(Cl)cc2)CC1	0.009